**Computed bond dissociation enthalpies (gas phase, 298.15 K, ±2 kJ/mol)**

**OCC(Cl)OC(F)(F)F**

bond: radicals formed | bond dissociation enthalpy (kJ/mol)
- C-Cl: OC[CH]OC(F)(F)F + [Cl] (chlorine atom) | 353.4
- C-C: [CH2]O + FC(F)(F)O[CH]Cl | 373.2
- C-O: [OH] (hydroxyl radical) + [CH2]C(Cl)OC(F)(F)F | 400.7
- C-O: OC[CH]Cl + [O]C(F)(F)F | 404.6
- C-H: O[CH]C(Cl)OC(F)(F)F + [H] (hydrogen atom) | 407.3
- C-O: [O]C(Cl)CO + F[C](F)F | 417.8
- C-H: OC[C](Cl)OC(F)(F)F + [H] (hydrogen atom) | 419.7
- O-H: [O]CC(Cl)OC(F)(F)F + [H] (hydrogen atom) | 450.0
- C-F: OCC(Cl)O[C](F)F + [F] (fluorine atom) | 532.3

**CCCN(C)[N+](=O)[O-]**

- N-N: CCC[N]C + O=[N+][O-] | 198.6
- C-C: [CH2]C (ethyl radical) + [CH2]N(C)[N+](=O)[O-] | 343.8
- C-N: CCC[N][N+](=O)[O-] + [CH3] (methyl radical) | 353.5
- C-N: [CH2]CC + C[N][N+](=O)[O-] | 358.4
- C-C: [CH3] (methyl radical) + [CH2]CN(C)[N+](=O)[O-] | 379.9
- C-H: [CH2]N(CCC)[N+](=O)[O-] + [H] (hydrogen atom) | 388.9
- C-H: CC[CH]N(C)[N+](=O)[O-] + [H] (hydrogen atom) | 391.2
- C-H: C[CH]CN(C)[N+](=O)[O-] + [H] (hydrogen atom) | 414.9
- C-H: [CH2]CCN(C)[N+](=O)[O-] + [H] (hydrogen atom) | 426.2

**CCC1CCC(N(C)C)C1**

- C-N: CCC1C[CH]CC1 + C[N]C | 320.7
- C-N: CCC1CCC([N]C)C1 + [CH3] (methyl radical) | 327.5
- C-C: [CH2]C (ethyl radical) + CN(C)C1C[CH]CC1 | 356.8
- C-C: [CH3] (methyl radical) + [CH2]C1CCC(N(C)C)C1 | 373.8
- C-H: CCC1CC[C](N(C)C)C1 + [H] (hydrogen atom) | 376.3
- C-H: [CH2]N(C)C1CCC(CC)C1 + [H] (hydrogen atom) | 388.9
- C-H: CC[C]1CCC(N(C)C)C1 + [H] (hydrogen atom) | 397.7
- C-H: CCC1[CH]CC(N(C)C)C1 + [H] (hydrogen atom) | 403.6
- C-H: CCC1C[CH]C(N(C)C)C1 + [H] (hydrogen atom) | 408.3
- C-H: CCC1[CH]C(N(C)C)CC1 + [H] (hydrogen atom) | 409.5
- C-H: C[CH]C1CCC(N(C)C)C1 + [H] (hydrogen atom) | 413.5
- C-H: [CH2]CC1CCC(N(C)C)C1 + [H] (hydrogen atom) | 424.5

**CC(=O)CNC(=O)NCF**

- C-C: C[C]=O (acetyl radical) + [CH2]NC(=O)NCF | 332.8
- C-H: CC(=O)[CH]NC(=O)NCF + [H] (hydrogen atom) | 339.2
- C-C: [CH3] (methyl radical) + O=[C]CNC(=O)NCF | 368.7
- C-N: [CH2]C(C)=O + [NH]C(=O)NCF | 369.1
- C-N: CC(=O)CN[C]=O + [NH]CF | 396.9
- C-H: [CH2]C(=O)CNC(=O)NCF + [H] (hydrogen atom) | 402.9
- C-N: CC(=O)C[NH] + O=[C]NCF | 406.1
- C-N: CC(=O)CNC([NH])=O + [CH2]F | 407.9
- C-H: CC(=O)CNC(=O)N[CH]F + [H] (hydrogen atom) | 416.3
- N-H: CC(=O)CNC(=O)[N]CF + [H] (hydrogen atom) | 440.1
- N-H: CC(=O)C[N]C(=O)NCF + [H] (hydrogen atom) | 443.0
- C-F: [CH2]NC(=O)NCC(C)=O + [F] (fluorine atom) | 462.8

**C#CCC(=O)CCC(=O)CCO**

- C-C: C#C[CH2] + O=[C]CCC(=O)CCO | 308.0
- C-C: C#CCC([CH2])=O + [CH2]C(=O)CCO | 336.4
- C-C: C#CCC(=O)CCC([CH2])=O + [CH2]O | 349.1
- C-H: C#C[CH]C(=O)CCC(=O)CCO + [H] (hydrogen atom) | 352.2
- C-C: C#CCC(=O)C[CH2] + O=[C]CCO | 365.0
- C-C: C#CC[C]=O + [CH2]CC(=O)CCO | 366.4
- C-C: C#CCC(=O)CC[C]=O + [CH2]CO | 368.1
- C-H: C#CCC(=O)C[CH]C(=O)CCO + [H] (hydrogen atom) | 393.7
- C-H: C#CCC(=O)CCC(=O)[CH]CO + [H] (hydrogen atom) | 394.0
- C-H: C#CCC(=O)[CH]CC(=O)CCO + [H] (hydrogen atom) | 394.0
- C-H: C#CCC(=O)CCC(=O)C[CH]O + [H] (hydrogen atom) | 399.8
- C-O: C#CCC(=O)CCC(=O)C[CH2] + [OH] (hydroxyl radical) | 402.8
- O-H: C#CCC(=O)CCC(=O)CC[O] + [H] (hydrogen atom) | 449.3
- C-C: [C]#C + [CH2]C(=O)CCC(=O)CCO | 492.2
- C-H: [C]#CCC(=O)CCC(=O)CCO + [H] (hydrogen atom) | 559.2

**CSCN(C)C(=O)CC1CC1**

- C-S: C[S] + [CH2]N(C)C(=O)CC1CC1 | 285.2
- C-S: [CH3] (methyl radical) + CN(C[S])C(=O)CC1CC1 | 314.9
- C-C: CSCN(C)[C]=O + [CH2]C1CC1 | 345.0
- C-N: [CH2]SC + C[N]C(=O)CC1CC1 | 349.5
- C-N: CSC[N]C(=O)CC1CC1 + [CH3] (methyl radical) | 370.5
- C-H: CSCN(C)C(=O)[CH]C1CC1 + [H] (hydrogen atom) | 381.6
- C-N: C[N]CSC + O=[C]CC1CC1 | 382.2
- C-H: [CH2]N(CSC)C(=O)CC1CC1 + [H] (hydrogen atom) | 389.8
- C-H: CS[CH]N(C)C(=O)CC1CC1 + [H] (hydrogen atom) | 390.5
- C-H: [CH2]SCN(C)C(=O)CC1CC1 + [H] (hydrogen atom) | 395.1
- C-C: [CH2]C(=O)N(C)CSC + [CH]1CC1 | 398.1
- C-H: CSCN(C)C(=O)C[C]1CC1 + [H] (hydrogen atom) | 443.4
- C-H: CSCN(C)C(=O)CC1[CH]C1 + [H] (hydrogen atom) | 456.0